Computed reaction enthalpies from bond strengths (gas phase, 298.15 K, bond dissociation enthalpies in kcal/mol, ±0.6 kcal/mol):

C=NC(=O)CCc1ccccc1 + chlorine, ClCl → C=NC(=O)CCc1ccccc1Cl + hydrogen chloride, Cl; broken C-H in C=NC(=O)CCc1ccccc1 112.5, Cl-Cl in chlorine, ClCl 57.8; formed C-Cl in C=NC(=O)CCc1ccccc1Cl 97.5, H-Cl in hydrogen chloride, Cl 103.0; ΔH 170.3 - 200.5 = -30.2 kcal/mol